**Geometry (computed, isolated molecules, Å, at the energy minimum)**

C[Si](C)(C)n1cnc2c1C[C@@H]2OC(=O)[C@H]1SCN[C@@H]2NCC[C@@H]21, C15H24N4O2SSi

47
C[Si](C)(C)n1cnc2c1C[C@@H]2OC(=O)[C@H]1SCN[C@@H]2NCC[C@@H]21 C15H24N4O2SSi
H 0.20 3.14 6.04
H 0.66 -4.14 -3.56
C 0.73 0.21 -1.40
C 2.53 -0.85 -4.86
H -2.36 2.80 6.39
N -0.16 -1.07 -3.76
H 1.98 -0.59 4.07
O -1.23 0.51 0.20
H -1.93 -1.27 -4.97
C 0.01 2.13 4.28
H 2.26 0.06 -5.41
H -0.01 -1.53 -6.85
S -0.14 -0.84 3.05
H -3.22 1.48 4.63
H 1.50 0.93 -1.67
H 0.43 0.55 5.49
C -0.67 0.87 -1.07
H 1.87 -3.20 -2.69
H 2.92 -0.55 -3.89
C -2.17 1.28 4.82
H -0.56 -3.07 -6.18
N 0.89 1.06 4.75
N -0.52 2.90 5.38
C -0.03 -0.45 -2.54
C 1.26 0.14 3.71
H -2.16 0.13 2.36
C -1.18 0.57 2.56
C -1.22 0.09 -2.23
C -1.50 -0.86 -4.07
H 1.71 0.70 2.88
N -2.18 -0.15 -3.19
C -0.62 1.08 1.26
H -2.06 0.21 5.03
Si 1.07 -1.97 -4.67
C 0.31 -2.42 -6.30
C 1.52 -3.48 -3.68
H 3.34 -1.34 -5.40
H 2.31 -4.04 -4.17
H -1.72 2.54 3.13
H 1.09 -0.45 -0.61
H -1.27 1.48 6.80
H 0.59 2.76 3.61
C -1.29 1.66 3.62
O 0.28 1.88 1.16
C -1.61 2.12 5.98
H -0.67 1.96 -1.16
H 1.04 -2.95 -6.92

Rotational constants (GHz): 0.641, 0.084, 0.080

CS[C@@H]1COC(=O)[C@@H]1B(O)O, C5H9BO4S

20
CS[C@@H]1COC(=O)[C@@H]1B(O)O C5H9BO4S
H -0.29 -0.74 1.88
C 1.86 -0.43 -0.88
O 2.00 0.50 0.21
H 1.23 -1.62 1.58
H -3.50 0.67 -0.80
H 0.14 -0.81 -2.15
C 0.36 -0.59 -1.11
C 0.86 1.20 0.36
H 2.36 -0.01 -1.75
H -1.24 1.95 1.34
C 0.15 -1.65 1.49
B -1.67 0.97 -0.26
O -2.61 0.51 -1.12
H -0.23 -2.49 2.07
H 2.36 -1.36 -0.58
O -2.02 1.60 0.89
O 0.72 2.01 1.24
C -0.15 0.79 -0.69
H 0.02 1.48 -1.53
S -0.37 -1.98 -0.21

Rotational constants (GHz): 1.139, 0.980, 0.719

CN(C)c1nc(C(F)(F)F)c[nH]1, C6H8F3N3

20
CN(C)c1nc(C(F)(F)F)c[nH]1 C6H8F3N3
F -0.99 3.64 0.40
N -0.26 -1.51 -0.53
C -1.52 -1.47 -1.26
H -1.81 -2.50 -1.49
H 2.11 -0.68 0.54
N 1.32 -0.07 0.57
H -1.45 -0.90 -2.19
C 0.80 -2.22 -1.21
C -0.58 2.89 1.43
H 2.13 1.62 1.65
C 0.07 -0.32 0.07
H -2.28 -1.01 -0.64
C 0.00 1.60 0.99
H 0.41 -3.15 -1.59
H 1.60 -2.47 -0.51
F 0.33 3.61 2.11
N -0.75 0.68 0.29
C 1.28 1.17 1.17
F -1.63 2.73 2.24
H 1.23 -1.65 -2.04

Rotational constants (GHz): 2.183, 0.512, 0.451

C[S@@](=O)NC(=S)Nc1cccs1, C6H8N2OS3

20
C[S@@](=O)NC(=S)Nc1cccs1 C6H8N2OS3
H 4.33 -1.41 0.24
S -1.73 1.70 1.37
H 3.05 -0.78 1.32
N -0.40 1.43 -0.99
C -3.02 0.62 1.68
H -2.27 -0.64 -1.32
S 1.99 1.43 -2.12
C -3.21 -0.27 0.66
S 2.21 -1.48 -0.77
C 0.81 0.80 -1.14
C -1.44 0.98 -0.17
C -2.30 -0.06 -0.41
C 3.45 -0.77 0.31
H -3.59 0.70 2.60
H -3.97 -1.03 0.67
H 0.20 -0.74 0.08
H -0.46 2.32 -1.46
O 1.73 -2.69 -0.10
H 3.67 0.24 -0.03
N 0.97 -0.34 -0.43

Rotational constants (GHz): 1.021, 0.385, 0.323